Bond dissociation enthalpies of CN(C)C(O)C=C[Si](C)(C)C (computed, gas phase, 298.15 K, from a machine-learned potential, ±0.02 eV)

bond	radicals formed	bond dissociation enthalpy (eV)
O-H	CN(C)C([O])C=C[Si](C)(C)C + [H] (hydrogen atom)	4.627
C-H	CN(C)C(O)[C]=C[Si](C)(C)C + [H] (hydrogen atom)	4.604
C-Si	[CH]=CC(O)N(C)C + C[Si](C)C	4.459
C-H	CN(C)C(O)C=[C][Si](C)(C)C + [H] (hydrogen atom)	4.436
C-H	[CH2][Si](C)(C)C=CC(O)N(C)C + [H] (hydrogen atom)	4.401
C-H	[CH2]N(C)C(O)C=C[Si](C)(C)C + [H] (hydrogen atom)	4.061
C-C	CN(C)[CH]O + [CH]=C[Si](C)(C)C	4.031
C-Si	CN(C)C(O)C=C[Si](C)C + [CH3] (methyl radical)	3.958
C-H	CN(C)[C](O)C=C[Si](C)(C)C + [H] (hydrogen atom)	3.520
C-N	[CH3] (methyl radical) + C[N]C(O)C=C[Si](C)(C)C	3.446
C-O	CN(C)[CH]C=C[Si](C)(C)C + [OH] (hydroxyl radical)	3.360
C-N	C[N]C + C[Si](C)(C)C=C[CH]O	2.834